Effects of one substituent, calculated (isolated molecules, 298.15 K, ±2 kJ/mol)

**Bond dissociation enthalpy**

substituent	molecule	product	bond dissociation enthalpy (kJ/mol)
4-methylphenyl	Cc1ccc(NC(=S)NCl)cc1	Cc1ccc([N]C(=S)NCl)cc1 + [H]	381.7
vinyl	C=CNC(=S)NCl	C=C[N]C(=S)NCl + [H]	386.8
cyclobutyl	S=C(NCl)NC1CCC1	S=C([N]C1CCC1)NCl + [H]	418.1
cyanomethyl	N#CCNC(=S)NCl	N#CC[N]C(=S)NCl + [H]	418.2
H	NC(=S)NCl	[NH]C(=S)NCl + [H]	419.2
methoxymethyl	COCNC(=S)NCl	COC[N]C(=S)NCl + [H]	421.6
propargyl	C#CCNC(=S)NCl	C#CC[N]C(=S)NCl + [H]	423.8

substituent	molecule	product	bond dissociation enthalpy (kJ/mol)
H	CC(=O)C(=O)CCCO	CC(=O)C(=O)[CH]CCO + [H]	377.6
acetyl	CC(=O)CC(=O)C(=O)CCCO	CC(=O)CC(=O)C(=O)[CH]CCO + [H]	378.8
2-oxopropyl	CC(=O)CCC(=O)C(=O)CCCO	CC(=O)CCC(=O)C(=O)[CH]CCO + [H]	381.7
phenyl	O=C(CCCO)C(=O)Cc1ccccc1	O=C([CH]CCO)C(=O)Cc1ccccc1 + [H]	381.7
methyl	CCC(=O)C(=O)CCCO	CCC(=O)C(=O)[CH]CCO + [H]	382.4
4-aminophenyl	Nc1ccc(CC(=O)C(=O)CCCO)cc1	Nc1ccc(CC(=O)C(=O)[CH]CCO)cc1 + [H]	386.4
carbamoyl	NC(=O)CC(=O)C(=O)CCCO	NC(=O)CC(=O)C(=O)[CH]CCO + [H]	388.6

**Oxidation of the C(=O)-H group with hydrogen peroxide with OO**

substituent	molecule	product	reaction enthalpy (kJ/mol)
nitro	CC(C)CC(CC=O)[N+](=O)[O-]	CC(C)CC(CC(=O)O)[N+](=O)[O-] + O	-376.3
amino	CC(C)CC(N)CC=O	CC(C)CC(N)CC(=O)O + O	-375.3
4-fluorophenyl	CC(C)CC(CC=O)c1ccc(F)cc1	CC(C)CC(CC(=O)O)c1ccc(F)cc1 + O	-374.9
benzyl	CC(C)CC(CC=O)Cc1ccccc1	CC(C)CC(CC(=O)O)Cc1ccccc1 + O	-373.2
methyl	CC(C)CC(C)CC=O	CC(C)CC(C)CC(=O)O + O	-372.3
H	CC(C)CCCC=O	CC(C)CCCC(=O)O + O	-371.7